Calculated forces (eV/Å, ±0.009) and positions (Å), distorted molecules. Atoms in the order of the SMILES, hydrogens last

C=C[C@@H](CC(=O)O)C[C@@H](C=C)SC

Energy above the relaxed shape: 2.253 eV

Forces:
C1 2.192 1.733 0.765
C2 -2.077 -0.747 0.248
C3 -0.725 -0.164 3.215
C4 1.951 -1.983 0.124
C5 -7.555 4.062 -6.928
O6 5.944 -4.366 6.385
O7 0.771 0.016 0.514
C8 5.376 -0.266 -0.738
C9 -2.313 1.335 -1.046
C10 -1.203 1.168 4.304
C11 -3.949 3.268 -1.931
S12 0.313 -1.342 0.563
C13 0.254 5.152 0.348
H14 -1.474 -0.958 -1.136
H15 -0.463 -0.374 -0.143
H16 0.709 0.569 -0.160
H17 0.609 1.105 -1.025
H18 -0.058 0.056 -0.713
H19 -1.616 1.120 -0.194
H20 0.293 0.548 -0.630
H21 -1.207 -1.109 0.260
H22 -1.019 0.216 1.111
H23 0.783 -0.522 -0.425
H24 1.204 -1.036 -2.626
H25 3.511 -3.326 0.152
H26 -0.070 0.235 0.198
H27 0.497 -0.759 -0.298
H28 0.317 -0.657 -1.105
H29 -0.998 -2.977 0.914

Positions:
C1 -2.552 0.091 -3.027
C2 -2.134 -0.324 -1.837
C3 -1.119 0.360 -1.034
C4 -1.679 0.949 0.375
C5 -2.037 -0.158 1.361
O6 -1.439 -0.722 2.105
O7 -3.425 -0.484 1.183
C8 -0.050 -0.613 -0.744
C9 1.211 -0.192 0.232
C10 2.309 -1.207 0.259
C11 2.820 -1.639 1.450
S12 1.777 1.472 -0.414
C13 2.941 1.784 0.900
H14 -3.332 -0.342 -3.536
H15 -2.031 0.964 -3.444
H16 -2.696 -1.169 -1.379
H17 -0.749 1.222 -1.498
H18 -0.907 1.515 0.918
H19 -2.502 1.538 0.161
H20 -3.634 -1.159 1.866
H21 -0.291 -1.530 -0.285
H22 0.506 -0.879 -1.717
H23 0.742 0.047 1.215
H24 2.658 -1.498 -0.645
H25 3.498 -2.345 1.486
H26 2.375 -1.321 2.373
H27 3.714 1.087 1.109
H28 2.444 2.090 1.874
H29 3.447 2.877 0.550

Bond to hydrogen, length, relaxed length, force on H away from its neighbour:
C1–H14 1.027 1.079 2.086
C1–H15 1.099 1.083 -0.462
C2–H16 1.113 1.085 -0.856
C3–H17 1.047 1.091 1.580
C4–H18 1.101 1.088 -0.364
C4–H19 1.034 1.088 1.964
O7–H20 0.983 0.966 -0.877
C8–H21 1.053 1.093 1.355
C8–H22 1.152 1.092 -1.480
C9–H23 1.115 1.091 -0.816
C10–H24 1.012 1.085 3.060
C11–H25 0.979 1.080 4.833
C11–H26 1.073 1.082 0.269
C13–H27 1.062 1.088 0.802
C13–H28 1.135 1.088 -1.264
C13–H29 1.254 1.087 -3.252

C#CC/C(=C\C=C)C(=O)C=O

Energy above the relaxed shape: 0.551 eV

Forces:
C1 0.550 2.977 0.036
C2 0.768 1.093 0.102
C3 -0.281 -0.926 1.281
C4 -1.148 1.430 -1.614
C5 -0.378 1.457 -1.573
C6 2.453 -1.147 -1.137
C7 -2.713 0.081 2.855
C8 -0.823 -0.565 1.486
O9 1.104 -0.230 -0.584
C10 3.867 -0.478 -1.475
O11 -2.051 -0.066 1.380
H12 -0.708 -3.411 -0.037
H13 0.319 0.112 0.005
H14 -0.872 -0.301 -0.233
H15 -0.189 -0.527 0.999
H16 0.309 -0.111 0.004
H17 -0.118 0.845 -1.647
H18 1.111 -0.694 0.331
H19 -1.201 0.459 -0.177

Positions:
C1 -1.010 -2.708 1.610
C2 -0.779 -1.530 1.638
C3 -0.390 -0.089 1.642
C4 -0.389 0.463 0.281
C5 0.612 0.274 -0.599
C6 1.790 -0.444 -0.324
C7 2.820 -0.560 -1.254
C8 -1.596 1.289 -0.121
O9 -2.548 1.454 0.658
C10 -1.837 1.972 -1.453
O11 -0.943 2.141 -2.299
H12 -1.188 -3.682 1.607
H13 -1.162 0.423 2.227
H14 0.609 0.069 2.120
H15 0.575 0.776 -1.596
H16 1.835 -0.959 0.624
H17 2.727 -0.080 -2.166
H18 3.669 -1.138 -1.067
H19 -2.832 2.317 -1.571

Bond to hydrogen, length, relaxed length, force on H away from its neighbour:
C1–H12 0.990 1.062 3.483
C3–H13 1.096 1.089 -0.170
C3–H14 1.119 1.091 -0.921
C5–H15 1.117 1.082 -1.122
C6–H16 1.080 1.082 0.069
C7–H17 1.035 1.081 1.854
C7–H18 1.044 1.081 1.347
C10–H19 1.060 1.103 1.297